Conformers, calculated (isolated molecules, atoms numbered as in the SMILES, hydrogens last, ±0.4 kJ/mol)

CS/C=N\CCC#N

conformer: shape | energy above the lowest (kJ/mol)
- 1: C1-S2-C3-N4 180°; C3-N4-C5-C6 -180°; N4-C5-C6-C7 -180° | 0.00
- 2: C1-S2-C3-N4 -177°; C3-N4-C5-C6 166°; N4-C5-C6-C7 -66° | 2.36
- 3: C1-S2-C3-N4 -179°; C3-N4-C5-C6 173°; N4-C5-C6-C7 -66° | 2.41
- 4: C1-S2-C3-N4 172°; C3-N4-C5-C6 -152°; N4-C5-C6-C7 66° | 2.63
- 5: C1-S2-C3-N4 177°; C3-N4-C5-C6 94°; N4-C5-C6-C7 177° | 3.71

CS/C=N/CCCl

- 1: C1-S2-C3-N4 0°; C3-N4-C5-C6 112°; N4-C5-C6-Cl7 -69° | 0.00
- 2: C1-S2-C3-N4 1°; C3-N4-C5-C6 125°; N4-C5-C6-Cl7 67° | 6.92
- 3: C1-S2-C3-N4 0°; C3-N4-C5-C6 -180°; N4-C5-C6-Cl7 180° | 7.28
- 4: C1-S2-C3-N4 179°; C3-N4-C5-C6 110°; N4-C5-C6-Cl7 -69° | 13.11

CS/C=N/CCN

- 1: C1-S2-C3-N4 1°; C3-N4-C5-C6 -113°; N4-C5-C6-N7 65°; C5-C6-N7-H16 -68° | 0.00
- 2: C1-S2-C3-N4 0°; C3-N4-C5-C6 128°; N4-C5-C6-N7 64°; C5-C6-N7-H16 -57° | 2.05
- 3: C1-S2-C3-N4 0°; C3-N4-C5-C6 126°; N4-C5-C6-N7 61°; C5-C6-N7-H16 65° | 2.69
- 4: C1-S2-C3-N4 0°; C3-N4-C5-C6 117°; N4-C5-C6-N7 175°; C5-C6-N7-H16 -60° | 6.02
- 5: C1-S2-C3-N4 1°; C3-N4-C5-C6 98°; N4-C5-C6-N7 -72°; C5-C6-N7-H16 -80° | 7.08

CS/C=N\CP(C)C

- 1: C1-S2-C3-N4 -176°; C3-N4-C5-P6 -107°; N4-C5-P6-C7 50° | 0.00
- 2: C1-S2-C3-N4 -179°; C3-N4-C5-P6 176°; N4-C5-P6-C7 50° | 4.49
- 3: C1-S2-C3-N4 -180°; C3-N4-C5-P6 -178°; N4-C5-P6-C7 70° | 8.81

CS/C=N/C[N+](=O)[O-]

- 1: C1-S2-C3-N4 -2°; C3-N4-C5-N6 -104°; N4-C5-N6-O7 44° | 0.00
- 2: C1-S2-C3-N4 -180°; C3-N4-C5-N6 93°; N4-C5-N6-O7 134° | 14.56
- 3: C1-S2-C3-N4 -179°; C3-N4-C5-N6 96°; N4-C5-N6-O7 -47° | 14.59

CS/C=N\C[N+](=O)[O-]

- 1: C1-S2-C3-N4 -179°; C3-N4-C5-N6 180°; N4-C5-N6-O7 89° | 0.00
- 2: C1-S2-C3-N4 168°; C3-N4-C5-N6 85°; N4-C5-N6-O7 -22° | 1.83